Calculated conformers (gas phase, atoms numbered as in the SMILES, hydrogens last, from a machine-learned potential, ±0.1 kcal/mol)

C[Si](C)(C)[C@H]1C(=O)N[C@H]1c1ccccc1:

conformer: shape | energy above the lowest (kcal/mol)
1: C1-Si2-C5-C6 -39°; N8-C9-C10-C11 16° | 0.00
2: C1-Si2-C5-C6 -44°; N8-C9-C10-C11 12° | 0.05

C=C[C@H](S/C=C/Cl)c1ccc(Cl)cc1:

1: C1-C2-C3-S4 -111°; C2-C3-S4-C5 61°; C3-S4-C5-C6 133°; C2-C3-C8-C9 60° | 0.00
2: C1-C2-C3-S4 126°; C2-C3-S4-C5 175°; C3-S4-C5-C6 -132°; C2-C3-C8-C9 -107° | 0.36
3: C1-C2-C3-S4 -111°; C2-C3-S4-C5 62°; C3-S4-C5-C6 -131°; C2-C3-C8-C9 -119° | 0.56
4: C1-C2-C3-S4 -106°; C2-C3-S4-C5 -175°; C3-S4-C5-C6 127°; C2-C3-C8-C9 -118° | 0.75
5: C1-C2-C3-S4 11°; C2-C3-S4-C5 68°; C3-S4-C5-C6 133°; C2-C3-C8-C9 47° | 0.98